Heats of reaction (calculated, gas phase, 298.15 K, from a machine-learned potential, ±3 kJ/mol)

reaction,heat of reaction (kJ/mol)
N#Cc1ccc2nc(O)[nH]c2c1 + methane (C) → hydrogen cyanide (C#N) + Cc1ccc2nc(O)[nH]c2c1,43.3
N#Cc1ccc2nc(O)[nH]c2c1 + chlorine (ClCl) → N#Cc1cc2[nH]c(O)nc2cc1Cl + hydrogen chloride (Cl),-111.7
N#Cc1ccc2nc(O)[nH]c2c1 + chlorine (ClCl) → N#Cc1cc(Cl)c2nc(O)[nH]c2c1 + hydrogen chloride (Cl),-113.8
N#Cc1ccc2nc(O)[nH]c2c1 + water (O) → NC(=O)c1ccc2nc(O)[nH]c2c1,-74.1
N#Cc1ccc2nc(O)[nH]c2c1 + nitric acid (O[N+](=O)[O-]) → N#Cc1ccc2nc(O)[nH]c2c1[N+](=O)[O-] + water (O),-110.2
N#Cc1ccc2nc(O)[nH]c2c1 + nitric acid (O[N+](=O)[O-]) → N#Cc1cc([N+](=O)[O-])c2nc(O)[nH]c2c1 + water (O),-99.9
N#Cc1ccc2nc(S)[nH]c2c1 + methane (C) → hydrogen cyanide (C#N) + Cc1ccc2nc(S)[nH]c2c1,41.4
N#Cc1ccc2nc(S)[nH]c2c1 + chlorine (ClCl) → N#Cc1cc2[nH]c(S)nc2cc1Cl + hydrogen chloride (Cl),-111.3
N#Cc1ccc2nc(S)[nH]c2c1 + water (O) → NC(=O)c1ccc2nc(S)[nH]c2c1,-74.7
N#Cc1ccc2nc(S)[nH]c2c1 + nitric acid (O[N+](=O)[O-]) → N#Cc1cc([N+](=O)[O-])c2nc(S)[nH]c2c1 + water (O),-98.0
N#Cc1ccc2nc(S)[nH]c2c1 + chlorine (ClCl) → N#Cc1cc(Cl)c2nc(S)[nH]c2c1 + hydrogen chloride (Cl),-113.4
N#Cc1ccc2nc(S)[nH]c2c1 + nitric acid (O[N+](=O)[O-]) → N#Cc1ccc2nc(S)[nH]c2c1[N+](=O)[O-] + water (O),-110.5
N#Cc1ccc2nc[nH]c2c1 + water (O) → NC(=O)c1ccc2nc[nH]c2c1,-74.6
N#Cc1ccc2nc[nH]c2c1 + chlorine (ClCl) → N#Cc1ccc2nc(Cl)[nH]c2c1 + hydrogen chloride (Cl),-115.3
N#Cc1ccc2nc[nH]c2c1 + chlorine (ClCl) → N#Cc1cc(Cl)c2nc[nH]c2c1 + hydrogen chloride (Cl),-113.2
N#Cc1ccc2nc[nH]c2c1 + methane (C) → hydrogen cyanide (C#N) + Cc1ccc2nc[nH]c2c1,41.2
N#Cc1ccc2nc[nH]c2c1 + nitric acid (O[N+](=O)[O-]) → N#Cc1cc2[nH]cnc2cc1[N+](=O)[O-] + water (O),-99.1
N#Cc1ccc2nc[nH]c2c1 + nitric acid (O[N+](=O)[O-]) → N#Cc1cc([N+](=O)[O-])c2nc[nH]c2c1 + water (O),-96.1
N#Cc1nc2ccc(-c3ccccc3)cc2[nH]1 + chlorine (ClCl) → N#Cc1nc2ccc(-c3cccc(Cl)c3)cc2[nH]1 + hydrogen chloride (Cl),-122.6
N#Cc1nc2ccc(-c3ccccc3)cc2[nH]1 + nitric acid (O[N+](=O)[O-]) → N#Cc1nc2ccc(-c3ccccc3)c([N+](=O)[O-])c2[nH]1 + water (O),-110.2
N#Cc1nc2ccc(-c3ccccc3)cc2[nH]1 + water (O) → NC(=O)c1nc2ccc(-c3ccccc3)cc2[nH]1,-117.2
N#Cc1nc2ccc(-c3ccccc3)cc2[nH]1 + chlorine (ClCl) → N#Cc1nc2ccc(-c3ccccc3)c(Cl)c2[nH]1 + hydrogen chloride (Cl),-116.1
N#Cc1nc2ccc(-c3ccccc3)cc2[nH]1 + nitric acid (O[N+](=O)[O-]) → N#Cc1nc2ccc(-c3cccc([N+](=O)[O-])c3)cc2[nH]1 + water (O),-126.1
N#Cc1nc2ccc(-c3ccccc3)cc2[nH]1 + methane (C) → hydrogen cyanide (C#N) + Cc1nc2ccc(-c3ccccc3)cc2[nH]1,5.8
N#Cc1nc2ccc(Br)cc2[nH]1 + water (O) → NC(=O)c1nc2ccc(Br)cc2[nH]1,-119.0
N#Cc1nc2ccc(Br)cc2[nH]1 + nitric acid (O[N+](=O)[O-]) → N#Cc1nc2c([N+](=O)[O-])cc(Br)cc2[nH]1 + water (O),-93.7
N#Cc1nc2ccc(Br)cc2[nH]1 + chlorine (ClCl) → N#Cc1nc2cc(Cl)c(Br)cc2[nH]1 + hydrogen chloride (Cl),-108.3
N#Cc1nc2ccc(Br)cc2[nH]1 + chlorine (ClCl) → N#Cc1nc2ccc(Br)c(Cl)c2[nH]1 + hydrogen chloride (Cl),-114.8
N#Cc1nc2ccc(Br)cc2[nH]1 + methane (C) → hydrogen cyanide (C#N) + Cc1nc2ccc(Br)cc2[nH]1,2.2
N#Cc1nc2ccc(Br)cc2[nH]1 + hydrogen chloride (Cl) → N#Cc1nc2ccc(Cl)cc2[nH]1 + hydrogen bromide (Br),4.5
N#Cc1nc2ccc(Br)cc2[nH]1 + nitric acid (O[N+](=O)[O-]) → N#Cc1nc2cc([N+](=O)[O-])c(Br)cc2[nH]1 + water (O),-88.1
N#Cc1nc2ccc(C(=O)O)cc2[nH]1 + water (O) → NC(=O)c1nc2ccc(C(=O)O)cc2[nH]1,-119.3
N#Cc1nc2ccc(C(=O)O)cc2[nH]1 + methylamine (CN) → CNC(=O)c1ccc2nc(C#N)[nH]c2c1 + water (O),-25.3
N#Cc1nc2ccc(C(=O)O)cc2[nH]1 + chlorine (ClCl) → N#Cc1nc2ccc(C(=O)O)c(Cl)c2[nH]1 + hydrogen chloride (Cl),-101.0
N#Cc1nc2ccc(C(=O)O)cc2[nH]1 + methane (C) → hydrogen cyanide (C#N) + Cc1nc2ccc(C(=O)O)cc2[nH]1,0.0
N#Cc1nc2ccc(C(=O)O)cc2[nH]1 + nitric acid (O[N+](=O)[O-]) → N#Cc1nc2ccc(C(=O)O)c([N+](=O)[O-])c2[nH]1 + water (O),-94.5
N#Cc1nc2ccc(C(=O)O)cc2[nH]1 + nitric acid (O[N+](=O)[O-]) → N#Cc1nc2cc([N+](=O)[O-])c(C(=O)O)cc2[nH]1 + water (O),-88.6
N#Cc1nc2ccc(C(=O)O)cc2[nH]1 → N#Cc1nc2ccccc2[nH]1 + carbon dioxide (O=C=O),-17.6
N#Cc1nc2ccc(C(=O)O)cc2[nH]1 + methane (C) → Cc1ccc2nc(C#N)[nH]c2c1 + formic acid (O=CO),40.3